## Computed bonds broken and formed (isolated molecules, 298.15 K, bond dissociation enthalpies in kJ/mol, ±2 kJ/mol)

CCCC(O)(C#N)C(=O)OC + N -> CN + CCC(O)(C#N)C(=O)OC: ΔH 45.8 kJ/mol
  broken: C-C in CCCC(O)(C#N)C(=O)OC 375.4, N-H in N 448.6
  formed: C-N in CN 352.4, C-H in CCC(O)(C#N)C(=O)OC 425.8

O=C(O)c1csc(Br)n1 + ClCl -> Clc1csc(Br)n1 + O=C(O)Cl: ΔH -64.0 kJ/mol
  broken: C-C in O=C(O)c1csc(Br)n1 450.0, Cl-Cl in ClCl 242.0
  formed: C-Cl in Clc1csc(Br)n1 404.0, C-Cl in O=C(O)Cl 352.0